**Conformers, computed (gas phase, atoms numbered as in the SMILES, hydrogens last, machine-learned potential, ±0.4 kJ/mol)**

C#C[C@@H]1S[C@H](Oc2ccnc(C=O)c2C)SC[C@@H]1C#N

conformer,shape,energy above the lowest (kJ/mol)
1,S4-C5-O6-C7 67°; C5-O6-C7-C8 8°; N10-C11-C12-O13 -180°; C2 on C3 axial; O6 on C5 axial; C19 on C18 equatorial,0.00
2,S4-C5-O6-C7 158°; C5-O6-C7-C8 0°; N10-C11-C12-O13 176°; C2 on C3 axial; O6 on C5 axial; C19 on C18 equatorial,2.62
3,S4-C5-O6-C7 156°; C5-O6-C7-C8 1°; N10-C11-C12-O13 -179°; C2 on C3 axial; O6 on C5 axial; C19 on C18 equatorial,2.66
4,S4-C5-O6-C7 157°; C5-O6-C7-C8 106°; N10-C11-C12-O13 -174°,18.64

C#C[C@@H]1S[C@H](Oc2ccnc(C=O)c2C)SC[C@H]1C#N

conformer,shape,energy above the lowest (kJ/mol)
1,S4-C5-O6-C7 158°; C5-O6-C7-C8 -1°; N10-C11-C12-O13 179°; C2 on C3 axial; O6 on C5 axial; C19 on C18 axial,0.00
2,S4-C5-O6-C7 160°; C5-O6-C7-C8 3°; N10-C11-C12-O13 -178°,6.59
3,S4-C5-O6-C7 72°; C5-O6-C7-C8 -3°; N10-C11-C12-O13 -178°,8.03
4,S4-C5-O6-C7 76°; C5-O6-C7-C8 -7°; N10-C11-C12-O13 -178°,8.14

C#C[C@@H]1S[C@@H]2C[C@@H](C(F)F)[C@@H](SCC)[C@@H]2C[C@H]1[N+](=O)[O-]

conformer,shape,energy above the lowest (kJ/mol)
1,C6-C7-C8-F9 -169°; C7-C11-S12-C13 -94°; C11-S12-C13-C14 -72°; C16-C17-N18-O19 -104°; C2 on C3 equatorial; C6 on C5 equatorial; C11 on C15 axial; N18 on C17 equatorial,0.00
2,C6-C7-C8-F9 -62°; C7-C11-S12-C13 -79°; C11-S12-C13-C14 -176°; C16-C17-N18-O19 73°; C2 on C3 equatorial; C6 on C5 equatorial; C11 on C15 axial; N18 on C17 equatorial,0.77
3,C6-C7-C8-F9 -62°; C7-C11-S12-C13 -78°; C11-S12-C13-C14 -179°; C16-C17-N18-O19 72°; C2 on C3 equatorial; C6 on C5 equatorial; C11 on C15 axial; N18 on C17 equatorial,0.77
4,C6-C7-C8-F9 -65°; C7-C11-S12-C13 86°; C11-S12-C13-C14 178°; C16-C17-N18-O19 72°; C2 on C3 equatorial; C6 on C5 equatorial; C11 on C15 axial; N18 on C17 equatorial,3.73
5,C6-C7-C8-F9 -165°; C7-C11-S12-C13 -110°; C11-S12-C13-C14 68°; C16-C17-N18-O19 74°; C2 on C3 equatorial; C6 on C5 equatorial; C11 on C15 axial; N18 on C17 equatorial,5.44

C#C[C@@H]1S[C@@H]2C[C@@H](C(F)F)[C@H](SCC)[C@H]2C[C@H]1[N+](=O)[O-]

conformer,shape,energy above the lowest (kJ/mol)
1,C6-C7-C8-F9 56°; C7-C11-S12-C13 140°; C11-S12-C13-C14 -74°; C16-C17-N18-O19 73°; C2 on C3 equatorial; C6 on C5 equatorial; C11 on C15 equatorial; N18 on C17 equatorial,0.00
2,C6-C7-C8-F9 177°; C7-C11-S12-C13 75°; C11-S12-C13-C14 69°; C16-C17-N18-O19 73°; C2 on C3 equatorial; C6 on C5 equatorial; C11 on C15 equatorial; N18 on C17 equatorial,0.04
3,C6-C7-C8-F9 53°; C7-C11-S12-C13 -68°; C11-S12-C13-C14 168°; C16-C17-N18-O19 74°; C2 on C3 equatorial; C6 on C5 equatorial; C11 on C15 equatorial; N18 on C17 equatorial,0.62
4,C6-C7-C8-F9 59°; C7-C11-S12-C13 76°; C11-S12-C13-C14 175°; C16-C17-N18-O19 74°; C2 on C3 equatorial; C6 on C5 equatorial; C11 on C15 equatorial; N18 on C17 equatorial,2.10
5,C6-C7-C8-F9 54°; C7-C11-S12-C13 69°; C11-S12-C13-C14 68°; C16-C17-N18-O19 73°; C2 on C3 equatorial; C6 on C5 equatorial; C11 on C15 equatorial; N18 on C17 equatorial,2.67